A distorted molecule: calculated positions (Å) and forces (kcal/mol/Å, ±0.2); atoms in the order of the SMILES, hydrogens last

**C#C/C=C\OCCc1ccccc1**

Energy above the relaxed shape: 45.6 kcal/mol

atom  x (Å)   y (Å)   z (Å)   Fx (kcal/mol/Å)  Fy (kcal/mol/Å)  Fz (kcal/mol/Å)
C1    3.821   1.525   1.822   -121.6           19.4             -18.1
C2    2.604   1.730   1.639   151.1            -23.3            27.3
C3    1.303   1.948   1.471   -128.6           21.3             -64.2
C4    0.657   1.798   0.217   -48.6            26.1             151.5
O5    1.249   1.347   -0.773  48.4             -41.0            -126.9
C6    0.455   1.035   -1.960  47.2             -65.1            19.3
C7    0.202   -0.582  -2.007  -62.5            105.5            15.9
C8    -0.672  -0.964  -0.833  101.5            -12.1            -7.9
C9    -1.991  -0.917  -0.935  -23.0            -36.0            118.4
C10   -2.732  -1.290  0.236   -76.8            22.3             -56.9
C11   -2.206  -1.676  1.404   102.4            5.9              -56.7
C12   -0.785  -1.793  1.441   -18.3            26.3             -26.6
C13   -0.003  -1.397  0.359   -85.5            -6.3             2.9
H14   4.810   1.366   1.949   54.1             -8.9             7.1
H15   0.616   2.321   2.235   13.6             -4.3             0.0
H16   -0.451  1.841   0.154   16.3             10.1             5.6
H17   -0.433  1.576   -1.963  -40.3            18.6             8.3
H18   1.027   1.361   -2.810  10.4             -1.2             -5.8
H19   1.103   -1.034  -2.040  65.9             -35.4            0.4
H20   -0.303  -0.664  -2.945  -10.5            -13.4            -14.7
H21   -2.479  -0.592  -1.734  -43.4            26.7             -77.8
H22   -3.866  -1.257  0.145   35.0             0.5              2.8
H23   -2.741  -1.977  2.180   -55.0            -24.6            73.5
H24   -0.326  -2.085  2.332   16.9             -12.6            27.8
H25   1.015   -1.483  0.461   51.4             1.5              -5.2